# Electron affinities of radicals (calculated, isolated molecules, 298.15 K, from a machine-learned potential, ±0.6 kcal/mol)

| radical | anion | electron affinity (kcal/mol) |
| --- | --- | --- |
| CCC[C](CC(=O)OC)C(=O)OC | CCC[C-](CC(=O)OC)C(=O)OC | 39.1 |
| CCCC([CH]C(=O)OC)C(=O)OC | CCCC([CH-]C(=O)OC)C(=O)OC | 43.8 |